Isomers, computed (gas phase, 298.15 K)

**C7H12O2 (±0.8 kJ/mol)**

isomer,relative enthalpy (kJ/mol)
C=CC/C=C/[C@H](O)CO,0.0
C=CC/C=C\[C@H](O)CO,6.2

**C4H6N8O2S2 (±3 kJ/mol)**

isomer,relative enthalpy (kJ/mol)
O=S(=O)(NCSc1nn[nH]n1)c1nnc[nH]1,94.8
NS(=O)(=O)c1ncn(CNc2nnsn2)n1,0.0